# Effects of one substituent, computed (isolated molecules, 298.15 K, ±2 kJ/mol)

## Bond dissociation enthalpy

substituent    molecule             product                        bond dissociation enthalpy (kJ/mol)
acetyl         C=CC(CC(C)=O)(OC)OC  [CH2]OC(C=C)(CC(C)=O)OC + [H]  402
cyclopropyl    C=CC(CC1CC1)(OC)OC   [CH2]OC(C=C)(CC1CC1)OC + [H]   403
H              C=CC(C)(OC)OC        [CH2]OC(C)(C=C)OC + [H]        405
ethynyl        C#CCC(C=C)(OC)OC     C#CCC(C=C)(O[CH2])OC + [H]     406
dimethylamino  C=CC(CN(C)C)(OC)OC   [CH2]OC(C=C)(CN(C)C)OC + [H]   401
vinyl          C=CCC(C=C)(OC)OC     [CH2]OC(C=C)(CC=C)OC + [H]     405

## Oxime formation with NO

substituent      molecule                    product                          reaction enthalpy (kJ/mol)
propynyl         CC#CCC(=O)CC(O)c1ccccc1     CC#CCC(CC(O)c1ccccc1)=NO + O     -44
carboxymethyl    O=C(O)CCC(=O)CC(O)c1ccccc1  O=C(O)CCC(CC(O)c1ccccc1)=NO + O  -39
methoxycarbonyl  COC(=O)CC(=O)CC(O)c1ccccc1  COC(=O)CC(CC(O)c1ccccc1)=NO + O  -51
isopropyl        CC(C)CC(=O)CC(O)c1ccccc1    CC(C)CC(CC(O)c1ccccc1)=NO + O    -40
H                CC(=O)CC(O)c1ccccc1         CC(CC(O)c1ccccc1)=NO + O         -43
amino            NCC(=O)CC(O)c1ccccc1        NCC(CC(O)c1ccccc1)=NO + O        -41
isopropenyl      C=C(C)CC(=O)CC(O)c1ccccc1   C=C(C)CC(CC(O)c1ccccc1)=NO + O   -41

## Proton affinity

substituent    molecule                 product                      proton affinity (kJ/mol)
hydroxymethyl  NC1CCN(CO)CC1            NC1CC[NH+](CO)CC1            966
mercapto       NC1CCN(S)CC1             NC1CC[NH+](S)CC1             926
acetamido      CC(=O)NN1CCC(N)CC1       CC(=O)N[NH+]1CCC(N)CC1       959
hydroxy        NC1CCN(O)CC1             NC1CC[NH+](O)CC1             948
bromo          NC1CCN(Br)CC1            NC1CC[NH+](Br)CC1            920
dimethylamino  CN(C)N1CCC(N)CC1         CN(C)[NH+]1CCC(N)CC1         981
ethyl          CCN1CCC(N)CC1            CC[NH+]1CCC(N)CC1            991
fluoro         NC1CCN(F)CC1             NC1CC[NH+](F)CC1             903
tert-butyl     CC(C)(C)N1CCC(N)CC1      CC(C)(C)[NH+]1CCC(N)CC1      1009
chloro         NC1CCN(Cl)CC1            NC1CC[NH+](Cl)CC1            908
amino          NC1CCN(N)CC1             NC1CC[NH+](N)CC1             959
cyclopropyl    NC1CCN(C2CC2)CC1         NC1CC[NH+](C2CC2)CC1         981
ethynyl        C#CN1CCC(N)CC1           C#C[NH+]1CCC(N)CC1           912
cyano          N#CN1CCC(N)CC1           N#C[NH+]1CCC(N)CC1           852
benzyl         NC1CCN(Cc2ccccc2)CC1     NC1CC[NH+](Cc2ccccc2)CC1     994
acetoxy        CC(=O)ON1CCC(N)CC1       CC(=O)O[NH+]1CCC(N)CC1       956
methyl         CN1CCC(N)CC1             C[NH+]1CCC(N)CC1             980
phenyl         NC1CCN(c2ccccc2)CC1      NC1CC[NH+](c2ccccc2)CC1      977
nitro          NC1CCN([N+](=O)[O-])CC1  NC1CC[NH+]([N+](=O)[O-])CC1  853
isopropyl      CC(C)N1CCC(N)CC1         CC(C)[NH+]1CCC(N)CC1         998
aminomethyl    NCN1CCC(N)CC1            NC[NH+]1CCC(N)CC1            984